Bonds broken and formed (computed, gas phase, 298.15 K, bond dissociation enthalpies in kJ/mol, ±3 kJ/mol)

O=C(CC(F)(F)F)NCc1ccccc1 + S (hydrogen sulfide) → SCc1ccccc1 + NC(=O)CC(F)(F)F
Broken: C-N in O=C(CC(F)(F)F)NCc1ccccc1 357, S-H in S (hydrogen sulfide) 380
Formed: C-S in SCc1ccccc1 261, N-H in NC(=O)CC(F)(F)F 476
ΔH = 737 - 737 = 0 kJ/mol

O=C(CC1CC1)NCCc1ccccc1 + O (water) → OCc1ccccc1 (benzyl alcohol) + CNC(=O)CC1CC1
Broken: C-C in O=C(CC1CC1)NCCc1ccccc1 303, O-H in O (water) 496
Formed: C-O in OCc1ccccc1 (benzyl alcohol) 340, C-H in CNC(=O)CC1CC1 391
ΔH = 799 - 731 = 68 kJ/mol